Reaction enthalpies from bond strengths (calculated, gas phase, 298.15 K, bond dissociation enthalpies in kJ/mol, from a machine-learned potential, ±2 kJ/mol)

COc1nc[nH]n1 + ClCl (chlorine) → Cl (hydrogen chloride) + ClCOc1nc[nH]n1; broken H-C in COc1nc[nH]n1 414.6, Cl-Cl in ClCl (chlorine) 242.0; formed H-Cl in Cl (hydrogen chloride) 431.1, C-Cl in ClCOc1nc[nH]n1 346.6; ΔH 656.6 - 777.7 = -121.1 kJ/mol